Bond strengths, computed (isolated molecules, 298.15 K, machine-learned potential, ±2 kJ/mol)

OCC1C=CC=C1

| bond | radicals formed | bond dissociation enthalpy (kJ/mol) |
| --- | --- | --- |
| C-C | [CH2]O + [CH]1C=CC=C1 | 284.5 |
| C-H | OC[C]1C=CC=C1 + [H] (hydrogen atom) | 336.0 |
| C-O | [OH] (hydroxyl radical) + [CH2]C1C=CC=C1 | 395.9 |
| C-H | O[CH]C1C=CC=C1 + [H] (hydrogen atom) | 398.8 |
| O-H | [O]CC1C=CC=C1 + [H] (hydrogen atom) | 438.5 |
| C-H | OCC1C=[C]C=C1 + [H] (hydrogen atom) | 482.4 |
| C-H | OCC1[C]=CC=C1 + [H] (hydrogen atom) | 483.5 |

C=CCCC(C)CN

| bond | radicals formed | bond dissociation enthalpy (kJ/mol) |
| --- | --- | --- |
| C-C | [CH2]C=C (allyl radical) + [CH2]C(C)CN | 309.6 |
| C-C | C=CCC[CH]C + [CH2]N | 335.0 |
| C-H | C=C[CH]CC(C)CN + [H] (hydrogen atom) | 353.9 |
| C-N | [CH2]C(C)CCC=C + [NH2] (amino radical) | 356.4 |
| C-C | [CH2]CC=C + C[CH]CN | 367.4 |
| C-C | C=CCC[CH]CN + [CH3] (methyl radical) | 369.5 |
| C-H | C=CCCC(C)[CH]N + [H] (hydrogen atom) | 386.1 |
| C-H | C=CCC[C](C)CN + [H] (hydrogen atom) | 404.8 |
| N-H | C=CCCC(C)C[NH] + [H] (hydrogen atom) | 413.1 |
| C-H | C=CC[CH]C(C)CN + [H] (hydrogen atom) | 413.7 |
| C-C | [CH]=C (vinyl radical) + [CH2]CC(C)CN | 417.8 |
| C-H | [CH2]C(CN)CCC=C + [H] (hydrogen atom) | 424.0 |
| C-H | C=[C]CCC(C)CN + [H] (hydrogen atom) | 450.0 |
| C-H | [CH]=CCCC(C)CN + [H] (hydrogen atom) | 463.5 |

CCC1CCN(C=O)C1

| bond | radicals formed | bond dissociation enthalpy (kJ/mol) |
| --- | --- | --- |
| C-C | [CH2]C (ethyl radical) + O=CN1C[CH]CC1 | 367.6 |
| C-C | [CH3] (methyl radical) + [CH2]C1CCN(C=O)C1 | 375.0 |
| C-H | CCC1C[CH]N(C=O)C1 + [H] (hydrogen atom) | 382.2 |
| C-H | CCC1[CH]N(C=O)CC1 + [H] (hydrogen atom) | 383.6 |
| C-N | CCC1CC[N]C1 + [CH]=O (formyl radical) | 386.3 |
| C-H | CCC1CCN([C]=O)C1 + [H] (hydrogen atom) | 392.3 |
| C-H | CC[C]1CCN(C=O)C1 + [H] (hydrogen atom) | 406.4 |
| C-H | C[CH]C1CCN(C=O)C1 + [H] (hydrogen atom) | 414.0 |
| C-H | CCC1[CH]CN(C=O)C1 + [H] (hydrogen atom) | 416.7 |
| C-H | [CH2]CC1CCN(C=O)C1 + [H] (hydrogen atom) | 424.5 |

CCCC(C=O)CC=O

| bond | radicals formed | bond dissociation enthalpy (kJ/mol) |
| --- | --- | --- |
| C-C | CCC[CH]C=O + [CH2]C=O | 304.8 |
| C-C | [CH2]CC + O=C[CH]CC=O | 334.5 |
| C-C | CCC[CH]CC=O + [CH]=O (formyl radical) | 345.9 |
| C-C | [CH2]C(C=O)CCC + [CH]=O (formyl radical) | 351.2 |
| C-H | CCC[C](C=O)CC=O + [H] (hydrogen atom) | 365.6 |
| C-C | [CH2]C (ethyl radical) + [CH2]C(C=O)CC=O | 369.3 |
| C-C | [CH3] (methyl radical) + [CH2]CC(C=O)CC=O | 372.8 |
| C-H | CCCC([C]=O)CC=O + [H] (hydrogen atom) | 376.4 |
| C-H | CCCC(C=O)C[C]=O + [H] (hydrogen atom) | 376.5 |
| C-H | CCCC([CH]C=O)C=O + [H] (hydrogen atom) | 382.5 |
| C-H | C[CH]CC(C=O)CC=O + [H] (hydrogen atom) | 411.0 |
| C-H | CC[CH]C(C=O)CC=O + [H] (hydrogen atom) | 411.9 |
| C-H | [CH2]CCC(C=O)CC=O + [H] (hydrogen atom) | 425.0 |